## Conformers (computed, isolated molecules, atoms numbered as in the SMILES, hydrogens last, machine-learned potential, ±0.1 kcal/mol)

### C#CCC(=O)O/N=C\Cc1ccccc1

conformer	shape	energy above the lowest (kcal/mol)
1	C2-C3-C4-O5 142°; C3-C4-O6-N7 -179°; C4-O6-N7-C8 -179°; N7-C8-C9-C10 100°; C8-C9-C10-C11 106°	0.00
2	C2-C3-C4-O5 171°; C3-C4-O6-N7 -173°; C4-O6-N7-C8 -165°; N7-C8-C9-C10 -98°; C8-C9-C10-C11 83°	0.12
3	C2-C3-C4-O5 2°; C3-C4-O6-N7 -2°; C4-O6-N7-C8 178°; N7-C8-C9-C10 99°; C8-C9-C10-C11 101°	0.19
4	C2-C3-C4-O5 -150°; C3-C4-O6-N7 172°; C4-O6-N7-C8 170°; N7-C8-C9-C10 89°; C8-C9-C10-C11 -97°	0.22

### C#CCC(=O)O/N=C/NC(C)=O

conformer	shape	energy above the lowest (kcal/mol)
1	C2-C3-C4-O5 0°; C3-C4-O6-N7 180°; C4-O6-N7-C8 180°; N7-C8-N9-C10 -180°; C8-N9-C10-C11 -179°	0.00
2	C2-C3-C4-O5 136°; C3-C4-O6-N7 -178°; C4-O6-N7-C8 -178°; N7-C8-N9-C10 180°; C8-N9-C10-C11 -179°	0.09
3	C2-C3-C4-O5 -1°; C3-C4-O6-N7 180°; C4-O6-N7-C8 -180°; N7-C8-N9-C10 -179°; C8-N9-C10-C11 -179°	0.10
4	C2-C3-C4-O5 0°; C3-C4-O6-N7 1°; C4-O6-N7-C8 -180°; N7-C8-N9-C10 -180°; C8-N9-C10-C11 179°	0.81
5	C2-C3-C4-O5 0°; C3-C4-O6-N7 0°; C4-O6-N7-C8 180°; N7-C8-N9-C10 180°; C8-N9-C10-C11 179°	0.93

### C#CCC(=O)O/N=C/[N+](=O)[O-]

conformer	shape	energy above the lowest (kcal/mol)
1	C2-C3-C4-O5 0°; C3-C4-O6-N7 0°; C4-O6-N7-C8 180°; N7-C8-N9-O10 1°	0.00
2	C2-C3-C4-O5 111°; C3-C4-O6-N7 -8°; C4-O6-N7-C8 176°; N7-C8-N9-O10 -2°	0.03
3	C2-C3-C4-O5 129°; C3-C4-O6-N7 -178°; C4-O6-N7-C8 -175°; N7-C8-N9-O10 5°	0.33
4	C2-C3-C4-O5 0°; C3-C4-O6-N7 180°; C4-O6-N7-C8 180°; N7-C8-N9-O10 0°	0.40
5	C2-C3-C4-O5 52°; C3-C4-O6-N7 -177°; C4-O6-N7-C8 -176°; N7-C8-N9-O10 -177°	1.09

### C#CCC(=O)O/N=C/c1ccc(C(F)(F)F)cc1

conformer	shape	energy above the lowest (kcal/mol)
1	C2-C3-C4-O5 126°; C3-C4-O6-N7 -179°; C4-O6-N7-C8 -178°; N7-C8-C9-C10 0°; C11-C12-C13-F14 -170°	0.00
2	C2-C3-C4-O5 -4°; C3-C4-O6-N7 179°; C4-O6-N7-C8 179°; N7-C8-C9-C10 0°; C11-C12-C13-F14 36°	0.11
3	C2-C3-C4-O5 113°; C3-C4-O6-N7 -4°; C4-O6-N7-C8 174°; N7-C8-C9-C10 -171°; C11-C12-C13-F14 147°	0.13
4	C2-C3-C4-O5 0°; C3-C4-O6-N7 0°; C4-O6-N7-C8 -179°; N7-C8-C9-C10 180°; C11-C12-C13-F14 -32°	0.46

### C#CCC(=O)O/N=C\c1ccc(C(F)(F)F)cc1

conformer	shape	energy above the lowest (kcal/mol)
1	C2-C3-C4-O5 136°; C3-C4-O6-N7 -178°; C4-O6-N7-C8 -180°; N7-C8-C9-C10 18°; C11-C12-C13-F14 146°	0.00
2	C2-C3-C4-O5 141°; C3-C4-O6-N7 -174°; C4-O6-N7-C8 -174°; N7-C8-C9-C10 10°; C11-C12-C13-F14 14°	0.00
3	C2-C3-C4-O5 -1°; C3-C4-O6-N7 0°; C4-O6-N7-C8 179°; N7-C8-C9-C10 1°; C11-C12-C13-F14 47°	0.21
4	C2-C3-C4-O5 1°; C3-C4-O6-N7 -1°; C4-O6-N7-C8 180°; N7-C8-C9-C10 0°; C11-C12-C13-F14 -8°	0.23

### C#CC/C=N/OC(=O)CC#N

conformer	shape	energy above the lowest (kcal/mol)
1	C2-C3-C4-N5 124°; C4-N5-O6-C7 -173°; N5-O6-C7-O8 -176°; O6-C7-C9-C10 64°	0.00
2	C2-C3-C4-N5 -124°; C4-N5-O6-C7 -179°; N5-O6-C7-O8 1°; O6-C7-C9-C10 28°	0.11
3	C2-C3-C4-N5 -125°; C4-N5-O6-C7 -177°; N5-O6-C7-O8 1°; O6-C7-C9-C10 5°	0.14
4	C2-C3-C4-N5 127°; C4-N5-O6-C7 172°; N5-O6-C7-O8 174°; O6-C7-C9-C10 -63°	0.38
5	C2-C3-C4-N5 -124°; C4-N5-O6-C7 -178°; N5-O6-C7-O8 -179°; O6-C7-C9-C10 179°	0.48